Isomers of C7H10S (calculated, gas phase, 298.15 K, from a machine-learned potential, ±1.5 kJ/mol):

| isomer | ΔH relative to the lowest isomer listed (kJ/mol) |
| --- | --- |
| C=C(C)/C=C/C=C\S | 0.0 |
| C/C=C/C=C/C=C\S | 1.9 |
| C=C/C=C/C=C\SC | 18.5 |
| S/C=C\C=C/C1CC1 | 56.9 |
| C=CCC#CCSC | 105.9 |
| SCC#CCC1CC1 | 128.5 |